**Conformers of CC(C)C[C@@](CC(F)(F)F)(O[C@@H](C)/C=N\O)c1cnoc1Cl, calculated (gas phase, atoms numbered as in the SMILES, hydrogens last, ±0.1 kcal/mol)**

| conformer | shape | relative energy (kcal/mol) |
| --- | --- | --- |
| 1 | C1-C2-C4-C5 152°; C2-C4-C5-C6 -63°; C4-C5-C6-C7 -44°; C5-C6-C7-F8 -47°; C4-C5-O11-C12 -174° | 0.00 |
| 2 | C1-C2-C4-C5 -57°; C2-C4-C5-C6 82°; C4-C5-C6-C7 51°; C5-C6-C7-F8 167°; C4-C5-O11-C12 168° | 0.38 |
| 3 | C1-C2-C4-C5 70°; C2-C4-C5-C6 171°; C4-C5-C6-C7 54°; C5-C6-C7-F8 165°; C4-C5-O11-C12 -162° | 0.70 |
| 4 | C1-C2-C4-C5 161°; C2-C4-C5-C6 70°; C4-C5-C6-C7 57°; C5-C6-C7-F8 61°; C4-C5-O11-C12 58° | 1.93 |